**Bond lengths and angles, calculated (isolated molecules, atoms numbered as in the SMILES, hydrogens last)**

c1ncc2c(n1)[C@@H]1CCC[C@H]1N2

bond: length (Å)
C1:N2: 1.326
N2:C3: 1.344
C3:C4: 1.379
C4:C5: 1.410
C5:N6: 1.319
C5-C7: 1.496
C7-C8: 1.514
C8-C9: 1.565
C9-C10: 1.564
C10-C11: 1.512
C11-N12: 1.468
N6:C1: 1.346
C11-C7: 1.521
N12-C4: 1.410
C1-H13: 1.081
C3-H14: 1.083
C7-H15: 1.100
C8-H16: 1.087
C8-H17: 1.090
C9-H18: 1.088
C9-H19: 1.088
C10-H20: 1.090
C10-H21: 1.088
C11-H22: 1.102
N12-H23: 1.009

angle: value (degrees)
N2-C1-N6: 127.3
C1-N2-C3: 117.6
N2-C3-C4: 120.1
C3-C4-C5: 117.1
C3-C4-N12: 131.6
C5-C4-N12: 111.3
C4-C5-N6: 123.4
C4-C5-C7: 105.8
N6-C5-C7: 130.6
C5-N6-C1: 114.4
C5-C7-C8: 131.7
C5-C7-C11: 100.2
C8-C7-C11: 102.0
C7-C8-C9: 101.3

C1CCCC(O[C@@H]2[C@@H]3C[C@@H](CCC4CCCC4)CO[C@@H]32)CCC1

bond: length (Å)
C1-C2: 1.526
C2-C3: 1.525
C3-C4: 1.530
C4-C5: 1.529
C5-O6: 1.440
O6-C7: 1.384
C7-C8: 1.500
C8-C9: 1.515
C9-C10: 1.532
C10-C11: 1.524
C11-C12: 1.524
C12-C13: 1.520
C13-C14: 1.544
C14-C15: 1.547
C15-C16: 1.534
C16-C17: 1.524
C10-C18: 1.516
C18-O19: 1.421
O19-C20: 1.393
C5-C21: 1.524
C21-C22: 1.532
C22-C23: 1.536
C23-C1: 1.534
C20-C7: 1.513
C20-C8: 1.510
C17-C13: 1.529
C1-H24: 1.094
C1-H25: 1.093
C2-H26: 1.092
C2-H27: 1.092
C3-H28: 1.093
C3-H29: 1.093
C4-H30: 1.089
C4-H31: 1.090
C5-H32: 1.093
C7-H33: 1.085
C8-H34: 1.081
C9-H35: 1.095
C9-H36: 1.091
C10-H37: 1.093
C11-H38: 1.094
C11-H39: 1.096
C12-H40: 1.096
C12-H41: 1.093
C13-H42: 1.096
C14-H43: 1.092
C14-H44: 1.089
C15-H45: 1.090
C15-H46: 1.089
C16-H47: 1.092
C16-H48: 1.089
C17-H49: 1.090
C17-H50: 1.095
C18-H51: 1.089
C18-H52: 1.098
C20-H53: 1.083
C21-H54: 1.092
C21-H55: 1.094
C22-H56: 1.091
C22-H57: 1.093
C23-H58: 1.091
C23-H59: 1.090

angle: value (degrees)
C2-C1-C23: 117.2
C1-C2-C3: 116.8
C2-C3-C4: 116.3
C3-C4-C5: 114.2
C4-C5-O6: 105.9
C4-C5-C21: 114.0
O6-C5-C21: 109.5
C5-O6-C7: 113.9
O6-C7-C8: 116.0
O6-C7-C20: 118.9
C8-C7-C20: 60.2
C7-C8-C9: 121.2
C7-C8-C20: 60.4
C9-C8-C20: 119.2

CCc1cc(O)no1

bond: length (Å)
C1-C2: 1.527
C2-C3: 1.485
C3:C4: 1.355
C4:C5: 1.418
C5-O6: 1.341
C5:N7: 1.305
N7:O8: 1.400
O8:C3: 1.346
C1-H9: 1.088
C1-H10: 1.089
C1-H11: 1.088
C2-H12: 1.091
C2-H13: 1.089
C4-H14: 1.073
O6-H15: 0.963

angle: value (degrees)
C1-C2-C3: 112.3
C2-C3-C4: 133.5
C2-C3-O8: 116.3
C4-C3-O8: 110.2
C3-C4-C5: 103.0
C4-C5-O6: 125.1
C4-C5-N7: 113.1
O6-C5-N7: 121.8
C5-N7-O8: 104.7
N7-O8-C3: 109.1

CC(=O)NCNS(=O)(=O)c1cccc(Cl)c1

bond: length (Å)
C1-C2: 1.504
C2=O3: 1.221
C2-N4: 1.361
N4-C5: 1.447
C5-N6: 1.452
N6-S7: 1.628
S7=O8: 1.423
S7=O9: 1.427
S7-C10: 1.772
C10:C11: 1.391
C11:C12: 1.389
C12:C13: 1.391
C13:C14: 1.389
C14-Cl15: 1.730
C14:C16: 1.388
C16:C10: 1.390
C1-H17: 1.086
C1-H18: 1.089
C1-H19: 1.088
N4-H20: 1.004
C5-H21: 1.086
C5-H22: 1.085
N6-H23: 1.013
C11-H24: 1.080
C12-H25: 1.080
C13-H26: 1.080
C16-H27: 1.080

angle: value (degrees)
C1-C2-O3: 122.7
C1-C2-N4: 116.3
O3-C2-N4: 120.9
C2-N4-C5: 119.4
N4-C5-N6: 115.0
C5-N6-S7: 120.4
N6-S7-O8: 106.3
N6-S7-O9: 106.3
N6-S7-C10: 106.9
O8-S7-O9: 122.7
O8-S7-C10: 106.6
O9-S7-C10: 107.0
S7-C10-C11: 119.2
S7-C10-C16: 119.3